**Conformers (calculated, isolated molecules, atoms numbered as in the SMILES, hydrogens last, from a machine-learned potential, ±0.4 kJ/mol)**

Cc1cccc(NC(=O)CS(C)(=O)=O)c1:

conformer: shape, ΔE (kJ/mol)
- 1: C5-C6-N7-C8 -171°; C6-N7-C8-O9 -3°; N7-C8-C10-S11 -52°; C8-C10-S11-C12 -54°; hydrogen bond N7-H···O13 2.04 Å, 0.0
- 2: C5-C6-N7-C8 10°; C6-N7-C8-O9 -2°; N7-C8-C10-S11 -53°; C8-C10-S11-C12 -55°; hydrogen bond N7-H···O13 2.05 Å, 0.1
- 3: C5-C6-N7-C8 8°; C6-N7-C8-O9 -2°; N7-C8-C10-S11 -53°; C8-C10-S11-C12 -54°; hydrogen bond N7-H···O13 2.05 Å, 0.2
- 4: C5-C6-N7-C8 179°; C6-N7-C8-O9 2°; N7-C8-C10-S11 45°; C8-C10-S11-C12 -179°; hydrogen bond N7-H···O14 2.01 Å, 8.3
- 5: C5-C6-N7-C8 1°; C6-N7-C8-O9 -2°; N7-C8-C10-S11 -45°; C8-C10-S11-C12 179°; hydrogen bond N7-H···O14 2.01 Å, 8.6

O=S(=O)(c1ccccc1)[C@H]1CC[C@H]2CCCC[C@H]2N1:

- 1: O1-S2-C4-C5 -157°; O1-S2-C10-C11 54°; S2 on C10 equatorial; C14 on C13 axial; C17 on C18 equatorial; C12 on C13 equatorial; N19 on C18 axial, 0.0
- 2: O1-S2-C4-C5 -153°; O1-S2-C10-C11 171°; S2 on C10 equatorial; C14 on C13 axial; C17 on C18 equatorial; C12 on C13 equatorial; N19 on C18 axial, 9.1
- 3: O1-S2-C4-C5 -16°; O1-S2-C10-C11 -60°; S2 on C10 axial; C14 on C13 equatorial; C17 on C18 axial; C12 on C13 axial; N19 on C18 equatorial, 11.9
- 4: O1-S2-C4-C5 32°; O1-S2-C10-C11 -167°, 19.9

O=S(=O)(c1ccccc1)[C@H]1CC[C@H]2CCCC[C@@H]2N1:

- 1: O1-S2-C4-C5 -160°; O1-S2-C10-C11 -40°; S2 on C10 axial; C14 on C13 equatorial; C17 on C18 equatorial; C12 on C13 equatorial; N19 on C18 equatorial, 0.0
- 2: O1-S2-C4-C5 -163°; O1-S2-C10-C11 -47°; S2 on C10 axial; C14 on C13 equatorial; C17 on C18 equatorial; C12 on C13 equatorial; N19 on C18 equatorial, 0.0
- 3: O1-S2-C4-C5 -152°; O1-S2-C10-C11 66°; S2 on C10 axial; C14 on C13 equatorial; C17 on C18 equatorial; C12 on C13 equatorial; N19 on C18 equatorial, 0.6
- 4: O1-S2-C4-C5 -158°; O1-S2-C10-C11 -159°; S2 on C10 axial; C14 on C13 equatorial; C17 on C18 equatorial; C12 on C13 equatorial; N19 on C18 equatorial, 3.9
- 5: O1-S2-C4-C5 -17°; O1-S2-C10-C11 58°, 22.5